Calculated electron affinities of radicals (isolated molecules, 298.15 K, ±0.5 kcal/mol):

{"radical": "[N-]=[N+]=NC(=O)[CH]c1ccc([N+](=O)[O-])cc1", "anion": "[N-]=[N+]=NC(=O)[CH-]c1ccc([N+](=O)[O-])cc1", "electron_affinity_kcal_per_mol": 72.8}
{"radical": "[C]#CCC(=O)NC", "anion": "[C-]#CCC(=O)NC", "electron_affinity_kcal_per_mol": 79.7}
{"radical": "C#C[CH]C(=O)NC", "anion": "C#C[CH-]C(=O)NC", "electron_affinity_kcal_per_mol": 43.4}
{"radical": "C#CCC(=O)[N]C", "anion": "C#CCC(=O)[N-]C", "electron_affinity_kcal_per_mol": 64.7}
{"radical": "[C]#CCC(=O)NCC", "anion": "[C-]#CCC(=O)NCC", "electron_affinity_kcal_per_mol": 79.8}
{"radical": "C#C[CH]C(=O)NCC", "anion": "C#C[CH-]C(=O)NCC", "electron_affinity_kcal_per_mol": 43.9}
{"radical": "C#CCC(=O)[N]CC", "anion": "C#CCC(=O)[N-]CC", "electron_affinity_kcal_per_mol": 65.0}
{"radical": "[C]#CCC(=O)NCC#N", "anion": "[C-]#CCC(=O)NCC#N", "electron_affinity_kcal_per_mol": 86.8}
{"radical": "C#C[CH]C(=O)NCC#N", "anion": "C#C[CH-]C(=O)NCC#N", "electron_affinity_kcal_per_mol": 54.9}
{"radical": "C#CCC(=O)[N]CC#N", "anion": "C#CCC(=O)[N-]CC#N", "electron_affinity_kcal_per_mol": 83.4}
{"radical": "C#CCC(=O)N[CH]C#N", "anion": "C#CCC(=O)N[CH-]C#N", "electron_affinity_kcal_per_mol": 40.5}
{"radical": "[C]#CCC(=O)NCC(=O)OC", "anion": "[C-]#CCC(=O)NCC(=O)OC", "electron_affinity_kcal_per_mol": 79.4}
{"radical": "C#C[CH]C(=O)NCC(=O)OC", "anion": "C#C[CH-]C(=O)NCC(=O)OC", "electron_affinity_kcal_per_mol": 45.3}
{"radical": "C#CCC(=O)[N]CC(=O)OC", "anion": "C#CCC(=O)[N-]CC(=O)OC", "electron_affinity_kcal_per_mol": 71.7}
{"radical": "C#CCC(=O)N[CH]C(=O)OC", "anion": "C#CCC(=O)N[CH-]C(=O)OC", "electron_affinity_kcal_per_mol": 38.3}
{"radical": "[C]#CCC(=O)NCC(C)(C)C", "anion": "[C-]#CCC(=O)NCC(C)(C)C", "electron_affinity_kcal_per_mol": 81.1}
{"radical": "C#C[CH]C(=O)NCC(C)(C)C", "anion": "C#C[CH-]C(=O)NCC(C)(C)C", "electron_affinity_kcal_per_mol": 45.3}
{"radical": "C#CCC(=O)[N]CC(C)(C)C", "anion": "C#CCC(=O)[N-]CC(C)(C)C", "electron_affinity_kcal_per_mol": 66.9}
{"radical": "[C]#CCC(=O)NCC(C)=O", "anion": "[C-]#CCC(=O)NCC(C)=O", "electron_affinity_kcal_per_mol": 84.0}
{"radical": "C#C[CH]C(=O)NCC(C)=O", "anion": "C#C[CH-]C(=O)NCC(C)=O", "electron_affinity_kcal_per_mol": 50.2}
{"radical": "C#CCC(=O)[N]CC(C)=O", "anion": "C#CCC(=O)[N-]CC(C)=O", "electron_affinity_kcal_per_mol": 76.7}
{"radical": "C#CCC(=O)N[CH]C(C)=O", "anion": "C#CCC(=O)N[CH-]C(C)=O", "electron_affinity_kcal_per_mol": 43.7}
{"radical": "C#CCC(=O)NCC([CH2])=O", "anion": "C#CCC(=O)NCC([CH2-])=O", "electron_affinity_kcal_per_mol": 54.4}
{"radical": "[C]#CCC(=O)NCC(C)C", "anion": "[C-]#CCC(=O)NCC(C)C", "electron_affinity_kcal_per_mol": 80.5}
{"radical": "C#C[CH]C(=O)NCC(C)C", "anion": "C#C[CH-]C(=O)NCC(C)C", "electron_affinity_kcal_per_mol": 44.5}
{"radical": "C#CCC(=O)[N]CC(C)C", "anion": "C#CCC(=O)[N-]CC(C)C", "electron_affinity_kcal_per_mol": 66.7}
{"radical": "[C]#CCC(=O)NCC1CC1", "anion": "[C-]#CCC(=O)NCC1CC1", "electron_affinity_kcal_per_mol": 80.1}
{"radical": "C#C[CH]C(=O)NCC1CC1", "anion": "C#C[CH-]C(=O)NCC1CC1", "electron_affinity_kcal_per_mol": 44.3}
{"radical": "C#CCC(=O)[N]CC1CC1", "anion": "C#CCC(=O)[N-]CC1CC1", "electron_affinity_kcal_per_mol": 67.6}
{"radical": "[C]#CCC(=O)NCC=C", "anion": "[C-]#CCC(=O)NCC=C", "electron_affinity_kcal_per_mol": 81.2}
{"radical": "C#C[CH]C(=O)NCC=C", "anion": "C#C[CH-]C(=O)NCC=C", "electron_affinity_kcal_per_mol": 45.6}
{"radical": "C#CCC(=O)[N]CC=C", "anion": "C#CCC(=O)[N-]CC=C", "electron_affinity_kcal_per_mol": 68.4}
{"radical": "[C]#CCC(=O)NCCC", "anion": "[C-]#CCC(=O)NCCC", "electron_affinity_kcal_per_mol": 80.2}
{"radical": "C#C[CH]C(=O)NCCC", "anion": "C#C[CH-]C(=O)NCCC", "electron_affinity_kcal_per_mol": 44.5}
{"radical": "C#CCC(=O)[N]CCC", "anion": "C#CCC(=O)[N-]CCC", "electron_affinity_kcal_per_mol": 65.5}
{"radical": "[C]#CCC(=O)NCCCO", "anion": "[C-]#CCC(=O)NCCCO", "electron_affinity_kcal_per_mol": 84.9}
{"radical": "C#C[CH]C(=O)NCCCO", "anion": "C#C[CH-]C(=O)NCCCO", "electron_affinity_kcal_per_mol": 51.7}
{"radical": "C#CCC(=O)[N]CCCO", "anion": "C#CCC(=O)[N-]CCCO", "electron_affinity_kcal_per_mol": 75.4}